Computed isomers (isolated molecules, 298.15 K, machine-learned potential, ±0.017 eV)

**C13H11NO4**

| isomer | relative enthalpy (eV) |
| --- | --- |
| CC#C[C@H](O)/C=C/C(=O)c1ccc([N+](=O)[O-])cc1 | 0.000 |
| CC#C[C@H](O)/C=C\C(=O)c1ccc([N+](=O)[O-])cc1 | 0.046 |

**C8H10O3**

| isomer | relative enthalpy (eV) |
| --- | --- |
| C=C(C)CC(=C=O)CC(=O)O | 0.000 |
| C=C(C)CC(=C=O)C(=O)OC | 0.203 |
| COC(=O)CC(=C=O)C1CC1 | 0.839 |
| CC(=O)CCC(=C=O)[C@H]1CO1 | 1.305 |
| CC(=O)CC(=C=O)C[C@H]1CO1 | 1.343 |